# Electron affinities of radicals (calculated, isolated molecules, 298.15 K, ±2 kJ/mol)

radical: anion, electron affinity (kJ/mol)
[S]c1ccnc(Oc2ccccc2)n1: [S-]c1ccnc(Oc2ccccc2)n1, 314
[CH2]S(=O)C=CC(O)CC#N: [CH2-]S(=O)C=CC(O)CC#N, 212
CS(=O)C=CC([O])CC#N: CS(=O)C=CC([O-])CC#N, 305
CS(=O)C=CC(O)[CH]C#N: CS(=O)C=CC(O)[CH-]C#N, 230
[CH2]C(=O)OC(S)NC(=O)c1ccccc1: [CH2-]C(=O)OC(S)NC(=O)c1ccccc1, 233
CC(=O)OC([S])NC(=O)c1ccccc1: CC(=O)OC([S-])NC(=O)c1ccccc1, 283
CC(=O)OC(S)[N]C(=O)c1ccccc1: CC(=O)OC(S)[N-]C(=O)c1ccccc1, 342
Cc1ccc([O])nc1: Cc1ccc([O-])nc1, 247
[S]c1nccnn1: [S-]c1nccnn1, 299
COc1ccc(CCC[NH])cc1: COc1ccc(CCC[NH-])cc1, 92
[C]#CCCc1cccc(O)c1: [C-]#CCCc1cccc(O)c1, 308
C#CCCc1cccc([O])c1: C#CCCc1cccc([O-])c1, 231
C=Cc1nc([O])c[nH]1: C=Cc1nc([O-])c[nH]1, 171
C=CC1=NC(O)=C[N]1: C=Cc1nc(O)c[n-]1, 216
CSc1cc(C([NH])=O)ccn1: CSc1cc(C([NH-])=O)ccn1, 326
CCOc1ccccc1C([O])C(CO)c1ccccc1: CCOc1ccccc1C([O-])C(CO)c1ccccc1, 273
FCC1=C(Cl)C(C(F)(F)F)=C[N]1: FCc1[n-]cc(C(F)(F)F)c1Cl, 335